Enthalpies of isomers, computed (gas phase, 298.15 K, ±0.012 eV)

C8H14ClN:

isomer	ΔH relative to the lowest isomer listed (eV)
CC(C)[C@H](Cl)CCCC#N	0.000
CC(C)(C)C[C@H](C#N)CCl	0.125
NC[C@H]1C=CCC[C@@H]1CCl	0.444
C/N=C(/CCl)CC1CCC1	1.484
CN(C)/C=C/[C@H]1C[C@@H]1CCl	1.848

C14H17N:

isomer	ΔH relative to the lowest isomer listed (eV)
C#C[C@H]1CCC[C@H](Cc2ccccc2)N1	0.000
C#C[C@H]1CCC[C@@H](Cc2ccccc2)N1	0.061

C15H30N2O:

isomer	ΔH relative to the lowest isomer listed (eV)
CC[C@H]1CC[C@](N)(C(C)C)[C@@]2(OC)CCC[C@H]2N1	0.000
CC[C@H]1CC[C@](N)(C(C)C)[C@@]2(OC)CCC[C@@H]2N1	0.081
CC[C@H]1CC[C@@](N)(C(C)C)[C@]2(OC)CCC[C@H]2N1	0.094
CC[C@H]1CC[C@](N)(C(C)C)[C@]2(OC)CCC[C@@H]2N1	0.142

C14H19NO:

isomer	ΔH relative to the lowest isomer listed (eV)
C=CCCN(C)/C=C/c1ccc(OC)cc1	0.000
C=CCCN(C)/C=C\c1ccc(OC)cc1	0.176

C17H27N3:

isomer	ΔH relative to the lowest isomer listed (eV)
c1cnc(CN[C@H]2CC[C@H]3CCCCCC[C@@H]3C2)cn1	0.000
c1cnc(CN[C@H]2CC[C@@H]3CCCCCC[C@H]3C2)cn1	0.010
c1cnc(CN[C@H]2CC[C@H]3CCCCCC[C@H]3C2)cn1	0.015
c1cnc(CN[C@H]2CC[C@@H]3CCCCCC[C@@H]3C2)cn1	0.215

C9H20N4O3:

isomer	ΔH relative to the lowest isomer listed (eV)
C[C@H]1[C@H](C[C@H](NN)NO)CCC[C@@H]1[N+](=O)[O-]	0.000
C[C@H]1[C@@H](C[C@H](NN)NO)CCC[C@H]1[N+](=O)[O-]	0.033
C[C@H]1[C@@H](C[C@H](NN)NO)CCC[C@@H]1[N+](=O)[O-]	0.109
C[C@H]1[C@H](C[C@@H](NN)NO)CCC[C@H]1[N+](=O)[O-]	0.160